**Reaction enthalpies from bond strengths, calculated (gas phase, 298.15 K, bond dissociation enthalpies in kcal/mol, machine-learned potential, ±0.5 kcal/mol)**

CC(C)(C)c1conn1 + C (methane) -> Cc1conn1 + CC(C)C (isobutane)
Broken: C-C in CC(C)(C)c1conn1 111.4, C-H in C (methane) 104.7
Formed: C-C in Cc1conn1 114.4, C-H in CC(C)C (isobutane) 96.8
ΔH = 216.1 - 211.2 = 4.9 kcal/mol